**Electron affinities of radicals, computed (isolated molecules, 298.15 K, machine-learned potential, ±0.5 kcal/mol)**

radical,anion,electron affinity (kcal/mol)
CS(=O)[C]1COCO1,CS(=O)[C-]1COCO1,39.4
CS(=O)(=O)[C]1COCO1,CS(=O)(=O)[C-]1COCO1,44.8
[CH2]S(=O)C1COCO1,[CH2-]S(=O)C1COCO1,47.8
[CH2]S(=O)(=O)C1COCO1,[CH2-]S(=O)(=O)C1COCO1,57.9